Tautomeric equilibria, calculated (gas phase, 298.15 K, from a machine-learned potential, ±2 kJ/mol)

tautomer A	tautomer B	ΔH (A to B) (kJ/mol)	ΔG (A to B) (kJ/mol)	B at equilibrium (%)
CSc1ccnc(O)c1	CSc1cc[nH]c(=O)c1	17	15	<1
Cc1ccc(-c2ccnc(O)c2)cc1	Cc1ccc(-c2cc[nH]c(=O)c2)cc1	3	3	24
N#CCc1ccnc(O)c1	N#CCc1cc[nH]c(=O)c1	3	2	28
NCc1ccnc(O)c1	NCc1cc[nH]c(=O)c1	0	0	46
Nc1ccc(-c2ccnc(O)c2)cc1	N=C1C=CC(=C2CC=NC(=O)C2)C=C1	194	192	<1
Nc1ccc(-c2ccnc(O)c2)cc1	N=C1C=CC(c2ccnc(O)c2)=CC1	116	115	<1
Nc1ccc(-c2ccnc(O)c2)cc1	N=C1C=CC(C2=CC=NC(=O)C2)C=C1	214	211	<1
Nc1ccc(-c2ccnc(O)c2)cc1	N=C1C=CC(c2cc[nH]c(=O)c2)C=C1	119	119	<1
O=Cc1ccnc(O)c1	O=Cc1cc[nH]c(=O)c1	0	0	50
OB(O)c1ccnc(O)c1	O=c1cc(B(O)O)cc[nH]1	2	2	34
OCCc1ccnc(O)c1	O=c1cc(CCO)cc[nH]1	3	2	30
Oc1cc(-c2ccc(Cl)cc2)ccn1	O=c1cc(-c2ccc(Cl)cc2)cc[nH]1	4	3	22
Oc1cc(-c2ccco2)ccn1	O=c1cc(-c2ccco2)cc[nH]1	3	2	30
Oc1cc(-c2ccncc2)ccn1	O=c1cc(-c2ccncc2)cc[nH]1	4	3	21
Oc1cc(Br)ccn1	O=c1cc(Br)cc[nH]1	3	2	30